# Computed bond lengths and angles (isolated molecules, atoms numbered as in the SMILES, hydrogens last)

## CC(=O)NCC[C@H](C)C1CC1

| bond | length (Å) |
| --- | --- |
| C1-C2 | 1.510 |
| C2=O3 | 1.220 |
| C2-N4 | 1.357 |
| N4-C5 | 1.451 |
| C5-C6 | 1.523 |
| C6-C7 | 1.530 |
| C7-C8 | 1.525 |
| C7-C9 | 1.510 |
| C9-C10 | 1.504 |
| C10-C11 | 1.504 |
| C11-C9 | 1.502 |

| angle | value (degrees) |
| --- | --- |
| C1-C2-O3 | 121.7 |
| C1-C2-N4 | 115.3 |
| O3-C2-N4 | 123.0 |
| C2-N4-C5 | 123.7 |
| N4-C5-C6 | 111.7 |
| C5-C6-C7 | 114.4 |
| C6-C7-C8 | 110.2 |
| C6-C7-C9 | 111.5 |
| C8-C7-C9 | 110.1 |
| C7-C9-C10 | 121.6 |
| C7-C9-C11 | 119.5 |
| C10-C9-C11 | 60.1 |
| C9-C10-C11 | 59.9 |
| C10-C11-C9 | 60.0 |

## CC(=O)NCC[C@H](C)C=O

| bond | length (Å) |
| --- | --- |
| C1-C2 | 1.505 |
| C2=O3 | 1.223 |
| C2-N4 | 1.355 |
| N4-C5 | 1.450 |
| C5-C6 | 1.526 |
| C6-C7 | 1.524 |
| C7-C8 | 1.533 |
| C7-C9 | 1.509 |
| C9=O10 | 1.209 |

| angle | value (degrees) |
| --- | --- |
| C1-C2-O3 | 122.1 |
| C1-C2-N4 | 115.6 |
| O3-C2-N4 | 122.3 |
| C2-N4-C5 | 121.9 |
| N4-C5-C6 | 115.0 |
| C5-C6-C7 | 114.8 |
| C6-C7-C8 | 111.5 |
| C6-C7-C9 | 113.4 |
| C8-C7-C9 | 106.4 |
| C7-C9-O10 | 124.8 |

## CC(=O)NCC[C@H](C)F

| bond | length (Å) |
| --- | --- |
| C1-C2 | 1.509 |
| C2=O3 | 1.220 |
| C2-N4 | 1.357 |
| N4-C5 | 1.451 |
| C5-C6 | 1.523 |
| C6-C7 | 1.510 |
| C7-C8 | 1.507 |
| C7-F9 | 1.405 |

| angle | value (degrees) |
| --- | --- |
| C1-C2-O3 | 122.1 |
| C1-C2-N4 | 116.0 |
| O3-C2-N4 | 121.9 |
| C2-N4-C5 | 121.2 |
| N4-C5-C6 | 113.0 |
| C5-C6-C7 | 113.3 |
| C6-C7-C8 | 113.4 |
| C6-C7-F9 | 108.2 |
| C8-C7-F9 | 108.2 |

## CC(=O)NCC[C@H](C)O

| bond | length (Å) |
| --- | --- |
| C1-C2 | 1.507 |
| C2=O3 | 1.226 |
| C2-N4 | 1.351 |
| N4-C5 | 1.454 |
| C5-C6 | 1.522 |
| C6-C7 | 1.526 |
| C7-C8 | 1.513 |
| C7-O9 | 1.415 |

| angle | value (degrees) |
| --- | --- |
| C1-C2-O3 | 121.3 |
| C1-C2-N4 | 116.1 |
| O3-C2-N4 | 122.6 |
| C2-N4-C5 | 122.8 |
| N4-C5-C6 | 113.8 |
| C5-C6-C7 | 113.7 |
| C6-C7-C8 | 111.0 |
| C6-C7-O9 | 111.0 |
| C8-C7-O9 | 107.5 |

## CC(=O)O[C@H](C)CCC(F)(F)F

| bond | length (Å) |
| --- | --- |
| C1-C2 | 1.499 |
| C2=O3 | 1.204 |
| C2-O4 | 1.348 |
| O4-C5 | 1.446 |
| C5-C6 | 1.513 |
| C5-C7 | 1.515 |
| C7-C8 | 1.521 |
| C8-C9 | 1.501 |
| C9-F10 | 1.339 |
| C9-F11 | 1.341 |
| C9-F12 | 1.340 |

| angle | value (degrees) |
| --- | --- |
| C1-C2-O3 | 125.5 |
| C1-C2-O4 | 110.8 |
| O3-C2-O4 | 123.7 |
| C2-O4-C5 | 116.2 |
| O4-C5-C6 | 109.6 |
| O4-C5-C7 | 106.1 |
| C6-C5-C7 | 112.7 |
| C5-C7-C8 | 112.0 |
| C7-C8-C9 | 112.5 |
| C8-C9-F10 | 111.4 |
| C8-C9-F11 | 112.0 |
| C8-C9-F12 | 112.0 |
| F10-C9-F11 | 107.1 |
| F10-C9-F12 | 107.1 |

## CC(=O)O[C@H](C)CCN(C)C

| bond | length (Å) |
| --- | --- |
| C1-C2 | 1.501 |
| C2=O3 | 1.204 |
| C2-O4 | 1.344 |
| O4-C5 | 1.447 |
| C5-C6 | 1.513 |
| C5-C7 | 1.515 |
| C7-C8 | 1.522 |
| C8-N9 | 1.455 |
| N9-C10 | 1.451 |
| N9-C11 | 1.451 |

| angle | value (degrees) |
| --- | --- |
| C1-C2-O3 | 125.1 |
| C1-C2-O4 | 110.8 |
| O3-C2-O4 | 124.1 |
| C2-O4-C5 | 116.1 |
| O4-C5-C6 | 109.6 |
| O4-C5-C7 | 106.0 |
| C6-C5-C7 | 112.7 |
| C5-C7-C8 | 113.4 |
| C7-C8-N9 | 113.3 |
| C8-N9-C10 | 109.9 |
| C8-N9-C11 | 111.6 |
| C10-N9-C11 | 109.9 |